## Conformers (calculated, isolated molecules, atoms numbered as in the SMILES, hydrogens last, machine-learned potential, ±0.4 kJ/mol)

### N[C@@H]1CCC[C@@H](c2ccccc2)C1

{"conformer": "1", "shape": "H14-N1-C2-C3 -60°; C5-C6-C7-C8 61°; N1 on C2 axial; C7 on C6 equatorial", "energy_above_the_lowest_kj_per_mol": 0.00}
{"conformer": "2", "shape": "H14-N1-C2-C3 179°; C5-C6-C7-C8 61°; N1 on C2 axial; C7 on C6 equatorial", "energy_above_the_lowest_kj_per_mol": 3.87}
{"conformer": "3", "shape": "H14-N1-C2-C3 58°; C5-C6-C7-C8 60°; N1 on C2 axial; C7 on C6 equatorial", "energy_above_the_lowest_kj_per_mol": 4.10}
{"conformer": "4", "shape": "H14-N1-C2-C3 174°; C5-C6-C7-C8 59°", "energy_above_the_lowest_kj_per_mol": 24.05}
{"conformer": "5", "shape": "H14-N1-C2-C3 180°; C5-C6-C7-C8 59°", "energy_above_the_lowest_kj_per_mol": 25.63}

### N[C@@H]1CCC[C@H](c2ccccc2)C1

{"conformer": "1", "shape": "H14-N1-C2-C3 -180°; C5-C6-C7-C8 116°; N1 on C2 equatorial; C7 on C6 equatorial", "energy_above_the_lowest_kj_per_mol": 0.00}
{"conformer": "2", "shape": "H14-N1-C2-C3 62°; C5-C6-C7-C8 -62°; N1 on C2 equatorial; C7 on C6 equatorial", "energy_above_the_lowest_kj_per_mol": 0.91}
{"conformer": "3", "shape": "H14-N1-C2-C3 -69°; C5-C6-C7-C8 111°", "energy_above_the_lowest_kj_per_mol": 24.89}
{"conformer": "4", "shape": "H14-N1-C2-C3 -60°; C5-C6-C7-C8 -58°", "energy_above_the_lowest_kj_per_mol": 27.25}
{"conformer": "5", "shape": "H14-N1-C2-C3 -55°; C5-C6-C7-C8 117°", "energy_above_the_lowest_kj_per_mol": 30.11}

### N#CC(O)(O)CC=O

{"conformer": "1", "shape": "C2-C3-O4-H9 -69°; C2-C3-O5-H10 -170°; C2-C3-C6-C7 174°; C3-C6-C7-O8 -23°; hydrogen bond O5-H···O8 1.92 Å", "energy_above_the_lowest_kj_per_mol": 0.00}
{"conformer": "2", "shape": "C2-C3-O4-H9 68°; C2-C3-O5-H10 65°; C2-C3-C6-C7 -67°; C3-C6-C7-O8 -12°; hydrogen bond O5-H···O8 2.00 Å", "energy_above_the_lowest_kj_per_mol": 2.93}
{"conformer": "3", "shape": "C2-C3-O4-H9 59°; C2-C3-O5-H10 173°; C2-C3-C6-C7 -64°; C3-C6-C7-O8 -125°", "energy_above_the_lowest_kj_per_mol": 14.61}
{"conformer": "4", "shape": "C2-C3-O4-H9 52°; C2-C3-O5-H10 -47°; C2-C3-C6-C7 -176°; C3-C6-C7-O8 144°", "energy_above_the_lowest_kj_per_mol": 19.51}
{"conformer": "5", "shape": "C2-C3-O4-H9 -47°; C2-C3-O5-H10 49°; C2-C3-C6-C7 63°; C3-C6-C7-O8 146°", "energy_above_the_lowest_kj_per_mol": 19.98}

### C=C(CO/C=C\CF)C1CCC1

{"conformer": "1", "shape": "C1-C2-C3-O4 -130°; C2-C3-O4-C5 65°; C3-O4-C5-C6 -157°; C5-C6-C7-F8 118°; C1-C2-C9-C10 -15°", "energy_above_the_lowest_kj_per_mol": 0.00}
{"conformer": "2", "shape": "C1-C2-C3-O4 -129°; C2-C3-O4-C5 67°; C3-O4-C5-C6 176°; C5-C6-C7-F8 -122°; C1-C2-C9-C10 -13°", "energy_above_the_lowest_kj_per_mol": 2.14}
{"conformer": "3", "shape": "C1-C2-C3-O4 -125°; C2-C3-O4-C5 72°; C3-O4-C5-C6 -167°; C5-C6-C7-F8 116°; C1-C2-C9-C10 102°", "energy_above_the_lowest_kj_per_mol": 4.24}
{"conformer": "4", "shape": "C1-C2-C3-O4 -128°; C2-C3-O4-C5 -175°; C3-O4-C5-C6 165°; C5-C6-C7-F8 -123°; C1-C2-C9-C10 -121°", "energy_above_the_lowest_kj_per_mol": 4.96}
{"conformer": "5", "shape": "C1-C2-C3-O4 115°; C2-C3-O4-C5 -68°; C3-O4-C5-C6 163°; C5-C6-C7-F8 -122°; C1-C2-C9-C10 135°", "energy_above_the_lowest_kj_per_mol": 8.64}

### C[S@@](=O)/N=C/C=C/C(C)(C)C

{"conformer": "1", "shape": "C1-S2-N4-C5 -122°; N4-C5-C6-C7 -179°; C6-C7-C8-C9 0°", "energy_above_the_lowest_kj_per_mol": 0.00}
{"conformer": "2", "shape": "C1-S2-N4-C5 -122°; N4-C5-C6-C7 0°; C6-C7-C8-C9 1°", "energy_above_the_lowest_kj_per_mol": 11.52}
{"conformer": "3", "shape": "C1-S2-N4-C5 129°; N4-C5-C6-C7 179°; C6-C7-C8-C9 0°", "energy_above_the_lowest_kj_per_mol": 22.33}

### C[S@@](=O)/N=C\C=C\C(C)(C)C

{"conformer": "1", "shape": "C1-S2-N4-C5 -132°; N4-C5-C6-C7 -178°; C6-C7-C8-C9 122°", "energy_above_the_lowest_kj_per_mol": 0.00}
{"conformer": "2", "shape": "C1-S2-N4-C5 -131°; N4-C5-C6-C7 179°; C6-C7-C8-C9 -123°", "energy_above_the_lowest_kj_per_mol": 0.03}
{"conformer": "3", "shape": "C1-S2-N4-C5 103°; N4-C5-C6-C7 -176°; C6-C7-C8-C9 123°", "energy_above_the_lowest_kj_per_mol": 17.60}